# Computed geometry and vibrations (gas phase, Å, at the energy minimum)

## CC(C)(C)CNCC(C)(C)C, C10H23N

Vibrational wavenumbers, cm⁻¹: 29, 46, 85, 126, 158, 211, 226, 230, 235, 264, 265, 283, 283, 326, 335, 336, 364, 407, 409, 412, 423, 494, 561, 750, 784, 817, 920, 928, 946, 952, 953, 954, 956, 960, 961, 981, 1030, 1049, 1065, 1083, 1126, 1162, 1192, 1246, 1258, 1279, 1297, 1304, 1318, 1344, 1365, 1398, 1398, 1399, 1400, 1409, 1425, 1437, 1482, 1485, 1485, 1491, 1493, 1494, 1495, 1504, 1508, 1510, 1513, 1520, 1521, 1528, 1530, 2923, 2926, 3020, 3020, 3023, 3023, 3029, 3029, 3039, 3041, 3094, 3094, 3097, 3097, 3099, 3100, 3101, 3102, 3104, 3105, 3124, 3124, 3523
Zero-point energy: 836 kJ/mol
Entropy at 298.15 K (vibrations below 60 cm^-1 counted as 60): 488.5 J/(mol K)
Rotational constants (GHz): 2.213, 0.450, 0.450

34
C10H23N
C 0.5707 -2.6004 -1.3381
C 1.4865 -1.9773 -0.2860
C 1.1224 -2.5118 1.0961
C 2.9347 -2.3355 -0.6078
C 1.3643 -0.4519 -0.3109
N 0.0086 0.0181 -0.0695
C -0.0672 1.4709 -0.0340
C -1.4593 1.9923 0.3300
C -1.8325 1.5487 1.7413
C -1.4200 3.5166 0.2660
C -2.4966 1.4743 -0.6645
H 0.7660 -2.1791 -2.3265
H -0.4814 -2.4453 -1.0957
H 0.7359 -3.6770 -1.3939
H 1.8039 -2.1184 1.8523
H 1.1903 -3.6006 1.1142
H 0.1102 -2.2190 1.3687
H 3.2125 -1.9926 -1.6057
H 3.0800 -3.4157 -0.5690
H 3.6172 -1.8782 0.1104
H 1.7646 -0.0823 -1.2696
H 2.0018 -0.0380 0.4756
H -0.5852 -0.3165 -0.8175
H 0.2413 1.9234 -0.9912
H 0.6432 1.8195 0.7211
H -2.8316 1.9019 2.0009
H -1.1307 1.9560 2.4713
H -1.8126 0.4635 1.8220
H -1.1878 3.8623 -0.7424
H -2.3843 3.9371 0.5535
H -0.6635 3.9151 0.9439
H -2.2143 1.7214 -1.6901
H -2.6174 0.3930 -0.5881
H -3.4696 1.9254 -0.4669

## C[C@@H]1O[C@@H](CSc2ccsc2)CC[C@@H]1C(F)(F)F, C12H15F3OS2

Vibrational wavenumbers, cm⁻¹: 22, 31, 51, 55, 75, 119, 135, 161, 178, 205, 222, 251, 273, 284, 306, 316, 351, 406, 423, 429, 461, 496, 501, 544, 576, 604, 610, 642, 653, 695, 700, 720, 793, 795, 824, 842, 872, 876, 884, 895, 910, 933, 950, 1008, 1021, 1041, 1076, 1094, 1100, 1110, 1123, 1155, 1166, 1179, 1209, 1222, 1236, 1255, 1271, 1294, 1300, 1334, 1351, 1368, 1381, 1384, 1390, 1401, 1416, 1423, 1429, 1433, 1448, 1489, 1500, 1507, 1517, 1544, 2977, 3042, 3051, 3056, 3058, 3062, 3086, 3093, 3107, 3118, 3135, 3141, 3218, 3255, 3264
Zero-point energy: 675 kJ/mol
Entropy at 298.15 K (vibrations below 60 cm^-1 counted as 60): 560.6 J/(mol K)
Rotational constants (GHz): 0.651, 0.164, 0.149

33
C12H15F3OS2
C 0.6536 0.3086 2.7324
C 0.8482 -0.3522 1.3761
O 0.2292 0.3913 0.3281
C -1.1908 0.3939 0.3475
C -1.6609 1.3077 -0.7724
S -1.3413 0.7391 -2.4617
C 0.1275 1.5915 -2.9099
C 0.3928 1.8637 -4.2870
C 1.5797 2.5100 -4.4675
S 2.3709 2.8060 -2.9807
C 1.1242 2.0437 -2.0883
C -1.7388 -1.0193 0.2446
C -1.1464 -1.9067 1.3315
C 0.3756 -1.8098 1.2765
C 1.0234 -2.7161 2.2939
F 0.8207 -4.0042 1.9873
F 0.5487 -2.5368 3.5348
F 2.3501 -2.5305 2.3537
H 1.3323 -0.1256 3.4632
H 0.8807 1.3691 2.6388
H -0.3590 0.2026 3.1163
H 1.9077 -0.3167 1.1267
H -1.5394 0.8464 1.2859
H -2.7445 1.4062 -0.6997
H -1.2227 2.2987 -0.6625
H -0.2785 1.5961 -5.0886
H 2.0172 2.8410 -5.3937
H 1.1950 1.9247 -1.0214
H -1.4831 -1.4157 -0.7399
H -2.8272 -0.9927 0.3227
H -1.5025 -1.5928 2.3141
H -1.4572 -2.9416 1.1932
H 0.7147 -2.1798 0.3061

## C[C@@H]1O[C@@H](CSc2ccsc2)CC[C@H]1C(F)(F)F, C12H15F3OS2

Vibrational wavenumbers, cm⁻¹: 25, 30, 43, 50, 75, 81, 148, 172, 188, 213, 238, 251, 281, 297, 309, 334, 373, 409, 421, 434, 453, 471, 495, 519, 564, 576, 625, 637, 646, 703, 710, 762, 802, 808, 831, 841, 874, 876, 898, 912, 920, 923, 961, 968, 1026, 1038, 1092, 1098, 1112, 1120, 1122, 1147, 1161, 1179, 1210, 1221, 1225, 1237, 1272, 1275, 1286, 1323, 1358, 1373, 1376, 1386, 1391, 1397, 1410, 1418, 1426, 1428, 1469, 1487, 1496, 1508, 1511, 1532, 3019, 3042, 3045, 3052, 3053, 3061, 3075, 3092, 3106, 3112, 3133, 3153, 3226, 3251, 3254
Zero-point energy: 675 kJ/mol
Entropy at 298.15 K (vibrations below 60 cm^-1 counted as 60): 559.5 J/(mol K)
Rotational constants (GHz): 0.936, 0.149, 0.146

33
C12H15F3OS2
C -0.7173 -2.6029 0.3718
C -0.7495 -1.1198 0.6631
O 0.4395 -0.5915 0.0898
C 0.5362 0.8236 0.1129
C -0.5159 1.5267 -0.7459
S -0.7856 0.8071 -2.3853
C 0.8492 0.8447 -3.0379
C 1.8511 -0.1400 -2.7782
C 3.0101 0.1165 -3.4495
S 2.8941 1.5367 -4.4023
C 1.2835 1.8117 -3.9062
C 0.5064 1.3230 1.5527
C -0.7015 0.7774 2.3047
C -0.7816 -0.7435 2.1523
C -2.0082 -1.2694 2.8631
F -2.1225 -0.7577 4.0967
F -3.1376 -0.9590 2.2074
F -1.9907 -2.6003 3.0061
H 0.1055 -3.0778 0.9050
H -0.5678 -2.7404 -0.6970
H -1.6470 -3.0855 0.6603
H -1.6215 -0.6762 0.1705
H 1.5130 1.0295 -0.3245
H -1.5029 1.5099 -0.2824
H -0.2239 2.5719 -0.8532
H 1.6936 -0.9765 -2.1151
H 3.9236 -0.4536 -3.4399
H 0.7246 2.6557 -4.2738
H 1.4206 0.9894 2.0465
H 0.5035 2.4139 1.5710
H -1.6239 1.2202 1.9218
H -0.6373 1.0452 3.3575
H 0.0800 -1.2091 2.6377

## C[C@@H]1O[C@H](CSc2ccsc2)CC[C@H]1C(F)(F)F, C12H15F3OS2

Vibrational wavenumbers, cm⁻¹: 14, 22, 29, 51, 62, 104, 132, 171, 183, 197, 236, 253, 268, 277, 303, 318, 354, 424, 431, 444, 459, 467, 485, 492, 560, 577, 580, 626, 638, 698, 712, 771, 793, 806, 832, 840, 873, 873, 901, 908, 912, 934, 949, 1016, 1033, 1085, 1090, 1096, 1109, 1123, 1140, 1141, 1157, 1181, 1208, 1217, 1226, 1249, 1261, 1275, 1286, 1327, 1348, 1359, 1365, 1391, 1396, 1398, 1418, 1420, 1431, 1432, 1471, 1486, 1497, 1506, 1508, 1537, 2977, 2991, 3032, 3039, 3056, 3061, 3061, 3102, 3111, 3119, 3135, 3154, 3219, 3252, 3253
Zero-point energy: 674 kJ/mol
Entropy at 298.15 K (vibrations below 60 cm^-1 counted as 60): 564.2 J/(mol K)
Rotational constants (GHz): 0.609, 0.158, 0.149

33
C12H15F3OS2
C 0.7185 -0.1185 -3.2041
C 0.7388 0.1734 -1.7208
O -0.6209 0.2279 -1.3115
C -0.7775 0.3163 0.0991
C -2.2677 0.1942 0.3471
S -2.7132 0.0960 2.0981
C -1.9030 -1.4027 2.5353
C -2.1740 -2.6792 1.9560
C -1.4243 -3.6703 2.5173
S -0.4061 -3.0745 3.7584
C -0.9582 -1.4737 3.5238
C -0.1703 1.6084 0.6077
C 1.2907 1.6980 0.1904
C 1.4258 1.4877 -1.3193
C 2.8807 1.5380 -1.7255
F 3.5063 2.5971 -1.1942
F 3.5517 0.4474 -1.3235
F 3.0427 1.6301 -3.0518
H 0.3017 0.7253 -3.7520
H 1.7165 -0.3211 -3.5823
H 0.0914 -0.9898 -3.3789
H 1.2325 -0.6479 -1.1855
H -0.2632 -0.5360 0.5650
H -2.6535 -0.6764 -0.1807
H -2.7836 1.0762 -0.0342
H -2.8962 -2.8418 1.1708
H -1.4287 -4.7202 2.2784
H -0.5681 -0.6605 4.1120
H -0.7332 2.4436 0.1817
H -0.2638 1.6627 1.6919
H 1.7109 2.6605 0.4752
H 1.8675 0.9262 0.7073
H 0.9299 2.3036 -1.8510